Computed tautomeric equilibria (isolated molecules, 298.15 K, ±0.02 eV):

| tautomer A | tautomer B | ΔH (A to B) (eV) | ΔG (A to B) (eV) | B at equilibrium (%) |
| --- | --- | --- | --- | --- |
| CC(=O)NC1CCCC(Cc2ccccc2)N1 | CC(O)=NC1CCCC(Cc2ccccc2)N1 | 0.423 | 0.471 | <1 |
| CC(=O)NC1CCCC(Cc2ccccc2)N1 | C=C(O)NC1CCCC(Cc2ccccc2)N1 | 1.223 | 1.297 | <1 |
| COC(=O)CC(=O)OCBr | COC(O)=CC(=O)OCBr | 0.448 | 0.484 | <1 |
| COC(=O)CC(=O)OCBr | COC(=O)C=C(O)OCBr | 0.370 | 0.422 | <1 |
| CC(=O)CCC(C)S(C)(=O)=O | C=C(O)CCC(C)S(C)(=O)=O | 0.587 | 0.634 | <1 |
| CC(=O)CCC(C)S(C)(=O)=O | CC(O)=CCC(C)S(C)(=O)=O | 0.360 | 0.388 | <1 |
| COC(=O)CC(C#N)S(C)=O | COC(O)=CC(C#N)S(C)=O | 0.900 | 0.939 | <1 |
| CC(CCC(N)=O)C(N)=O | CC(CCC(N)=O)=C(N)O | 0.903 | 0.895 | <1 |
| CC(CCC(N)=O)C(N)=O | CC(CC=C(N)O)=C(N)O | 2.053 | 2.032 | <1 |
| CC(CCC(N)=O)C(N)=O | CC(CC=C(N)O)C(=N)O | 1.633 | 1.633 | <1 |
| CC(CCC(N)=O)C(N)=O | CC(CCC(=N)O)C(N)=O | 0.664 | 0.635 | <1 |
| O=CC1CC(c2ccccc2)CO1 | OC=C1CC(c2ccccc2)CO1 | 0.167 | 0.185 | <1 |